Calculated conformers (isolated molecules, atoms numbered as in the SMILES, hydrogens last, ±0.4 kJ/mol)

**Cc1c(/C=N\c2cccc(Br)c2)ccc2c1C[C@@H](N)C2**

conformer	shape	energy above the lowest (kJ/mol)
1	C2-C3-C4-N5 -52°; C4-N5-C6-C7 135°; C17-C18-N19-H34 55°	0.00
2	C2-C3-C4-N5 51°; C4-N5-C6-C7 -135°; C17-C18-N19-H34 -63°	3.60
3	C2-C3-C4-N5 54°; C4-N5-C6-C7 51°; C17-C18-N19-H34 58°	4.84
4	C2-C3-C4-N5 141°; C4-N5-C6-C7 126°; C17-C18-N19-H34 58°	5.18
5	C2-C3-C4-N5 142°; C4-N5-C6-C7 125°; C17-C18-N19-H34 -59°	5.45

**O[C@@H](CCc1ccncn1)c1cccc2[nH]nc(F)c12**

conformer	shape	energy above the lowest (kJ/mol)
1	H21-O1-C2-C3 77°; O1-C2-C3-C4 -51°; C2-C3-C4-C5 -51°; C3-C4-C5-C6 -94°; O1-C2-C11-C12 -16°; hydrogen bond O1-H···N10 2.07 Å	0.00
2	H21-O1-C2-C3 -54°; O1-C2-C3-C4 179°; C2-C3-C4-C5 -80°; C3-C4-C5-C6 129°; O1-C2-C11-C12 123°	4.76
3	H21-O1-C2-C3 -16°; O1-C2-C3-C4 69°; C2-C3-C4-C5 -93°; C3-C4-C5-C6 -139°; O1-C2-C11-C12 -17°; hydrogen bond O1-H···N10 1.84 Å	4.98
4	H21-O1-C2-C3 -36°; O1-C2-C3-C4 78°; C2-C3-C4-C5 -83°; C3-C4-C5-C6 -140°; O1-C2-C11-C12 -19°; hydrogen bond O1-H···N10 1.83 Å	5.03
5	H21-O1-C2-C3 -57°; O1-C2-C3-C4 -53°; C2-C3-C4-C5 -60°; C3-C4-C5-C6 109°; O1-C2-C11-C12 127°	10.70

**CC(C)(CC(F)F)ONc1nnsc1C(F)(F)F**

conformer	shape	energy above the lowest (kJ/mol)
1	C1-C2-C4-C5 169°; C2-C4-C5-F6 -81°; C1-C2-O8-N9 -57°; C2-O8-N9-C10 145°; O8-N9-C10-N11 161°	0.00
2	C1-C2-C4-C5 -170°; C2-C4-C5-F6 80°; C1-C2-O8-N9 60°; C2-O8-N9-C10 -127°; O8-N9-C10-N11 45°	1.64
3	C1-C2-C4-C5 -65°; C2-C4-C5-F6 69°; C1-C2-O8-N9 -65°; C2-O8-N9-C10 -148°; O8-N9-C10-N11 -159°	2.45
4	C1-C2-C4-C5 -45°; C2-C4-C5-F6 -178°; C1-C2-O8-N9 -174°; C2-O8-N9-C10 148°; O8-N9-C10-N11 159°	6.17
5	C1-C2-C4-C5 174°; C2-C4-C5-F6 64°; C1-C2-O8-N9 171°; C2-O8-N9-C10 157°; O8-N9-C10-N11 147°	7.23

**FC(F)(F)CSSCOC(F)(F)F**

conformer	shape	energy above the lowest (kJ/mol)
1	F1-C2-C5-S6 180°; C2-C5-S6-S7 87°; C5-S6-S7-C8 89°; S6-S7-C8-O9 -71°; S7-C8-O9-C10 174°	0.00
2	F1-C2-C5-S6 -57°; C2-C5-S6-S7 -86°; C5-S6-S7-C8 97°; S6-S7-C8-O9 78°; S7-C8-O9-C10 93°	2.87
3	F1-C2-C5-S6 -60°; C2-C5-S6-S7 177°; C5-S6-S7-C8 87°; S6-S7-C8-O9 -73°; S7-C8-O9-C10 -179°	5.72
4	F1-C2-C5-S6 -175°; C2-C5-S6-S7 -87°; C5-S6-S7-C8 97°; S6-S7-C8-O9 176°; S7-C8-O9-C10 -98°	10.77

**CC(=S)OCc1ccc([N+](=O)[O-])cc1**

conformer	shape	energy above the lowest (kJ/mol)
1	C1-C2-O4-C5 -178°; C2-O4-C5-C6 80°; O4-C5-C6-C7 50°; C8-C9-N10-O11 -179°	0.00
2	C1-C2-O4-C5 -180°; C2-O4-C5-C6 179°; O4-C5-C6-C7 128°; C8-C9-N10-O11 -1°	0.95
3	C1-C2-O4-C5 14°; C2-O4-C5-C6 75°; O4-C5-C6-C7 23°; C8-C9-N10-O11 0°	30.10
4	C1-C2-O4-C5 1°; C2-O4-C5-C6 180°; O4-C5-C6-C7 2°; C8-C9-N10-O11 179°	33.55

**CC(=O)OCC(=O)O[C@@H](C)CN**

conformer	shape	energy above the lowest (kJ/mol)
1	C1-C2-O4-C5 175°; C2-O4-C5-C6 -73°; O4-C5-C6-O7 -5°; C5-C6-O8-C9 -178°; C6-O8-C9-C10 82°	0.00
2	C1-C2-O4-C5 -179°; C2-O4-C5-C6 67°; O4-C5-C6-O7 -164°; C5-C6-O8-C9 -176°; C6-O8-C9-C10 83°	0.02
3	C1-C2-O4-C5 -175°; C2-O4-C5-C6 72°; O4-C5-C6-O7 10°; C5-C6-O8-C9 -179°; C6-O8-C9-C10 84°	0.62
4	C1-C2-O4-C5 -177°; C2-O4-C5-C6 69°; O4-C5-C6-O7 -168°; C5-C6-O8-C9 -177°; C6-O8-C9-C10 154°	0.70
5	C1-C2-O4-C5 -177°; C2-O4-C5-C6 68°; O4-C5-C6-O7 -168°; C5-C6-O8-C9 -177°; C6-O8-C9-C10 150°	0.95